# Enthalpies of isomers, calculated (gas phase, 298.15 K, from a machine-learned potential, ±0.3 kcal/mol)

## C14H15N3O2S

| isomer | enthalpy above the lowest of these (kcal/mol) |
| --- | --- |
| c1ccc(C[C@@H]2CSCO[C@@H]2Oc2nccnn2)cc1 | 0.0 |
| c1ccc(C[C@@H]2CSCO[C@H]2Oc2nccnn2)cc1 | 0.8 |

## C10H11FN2O3

| isomer | enthalpy above the lowest of these (kcal/mol) |
| --- | --- |
| CO/C(CF)=N/Cc1ccc([N+](=O)[O-])cc1 | 0.0 |
| CO/C(CF)=N\Cc1ccc([N+](=O)[O-])cc1 | 2.6 |

## C10H21P

| isomer | enthalpy above the lowest of these (kcal/mol) |
| --- | --- |
| CC[C@@H]1CCC[C@H](P(C)C)C1 | 0.0 |
| CC[C@@H]1CCCC[C@@H]1P(C)C | 2.6 |
| CC(C)[C@@H]1CC[C@@H](P(C)C)C1 | 3.3 |
| CP(C)[C@@H]1CC[C@H]1C(C)(C)C | 19.7 |

## C11H11BFN5O4S

| isomer | enthalpy above the lowest of these (kcal/mol) |
| --- | --- |
| C=Cc1c(N)oc(F)c1S[C@@H](O)/C=N/c1cc(B(O)O)nnn1 | 0.0 |
| C=Cc1c(N)oc(F)c1S[C@@H](O)/C=N\c1cc(B(O)O)nnn1 | 2.0 |

## C19H24FNO3

| isomer | enthalpy above the lowest of these (kcal/mol) |
| --- | --- |
| CCOc1cccc(C(=O)CC[C@@](C)(CO)[C@@H]2[C@@H](F)C[C@@H]2C#N)c1 | 0.0 |
| CCOc1cccc(C(=O)CC[C@@](C)(CO)[C@@H]2[C@H](F)C[C@H]2C#N)c1 | 1.0 |
| CCOc1cccc(C(=O)CC[C@@](C)(CO)[C@@H]2[C@H](F)C[C@@H]2C#N)c1 | 2.8 |
| CCOc1cccc(C(=O)CC[C@@](C)(CO)[C@@H]2[C@H](C#N)C[C@@H]2F)c1 | 6.0 |

## C4H6N4O2

| isomer | enthalpy above the lowest of these (kcal/mol) |
| --- | --- |
| NCc1nc(C(=O)O)n[nH]1 | 0.0 |
| COc1cnn(C(N)=O)n1 | 22.8 |
| COc1nnnn1C(C)=O | 44.6 |
| COCC(=O)c1nnn[nH]1 | 55.4 |
| COc1n[nH]nc1/C=N/O | 74.3 |